Calculated positions (Å), relaxed positions (Å), forces (kcal/mol/Å, ±0.2) and work on the way back, half of force times distance (kcal/mol), distorted molecules. Atoms in the order of the SMILES, hydrogens last

FC(F)(F)c1ccc(C/C=C\C2CC2)cc1

F1: at (-0.457, -3.840, -3.285); relaxed (-0.448, -3.861, -3.407); force (5.9, -16.6, -9.0); work (0.7)
C2: at (-1.633, -3.199, -3.077); relaxed (-1.558, -3.157, -3.143); force (159.8, 109.6, -43.7); work (9.7)
F3: at (-1.714, -2.442, -4.357); relaxed (-1.812, -2.424, -4.238); force (-20.2, -31.1, 67.2); work (4.7)
F4: at (-2.505, -4.035, -2.961); relaxed (-2.561, -4.030, -3.016); force (-104.3, -67.9, 0.0); work (2.8)
C5: at (-1.325, -2.340, -1.855); relaxed (-1.393, -2.295, -1.929); force (-140.2, -21.1, -23.0); work (5.1)
C6: at (-0.350, -1.463, -1.775); relaxed (-0.250, -1.507, -1.815); force (149.7, -2.2, -101.3); work (9.6)
C7: at (-0.084, -0.718, -0.712); relaxed (-0.096, -0.671, -0.721); force (-19.9, 76.2, 72.8); work (1.6)
C8: at (-1.152, -0.644, 0.258); relaxed (-1.074, -0.614, 0.277); force (197.3, 70.9, 15.9); work (8.9)
C9: at (-0.848, 0.151, 1.488); relaxed (-0.885, 0.293, 1.471); force (-55.8, 92.8, -80.0); work (8.3)
C10: at (-0.602, 1.622, 1.025); relaxed (-0.624, 1.716, 1.068); force (19.6, 43.6, 3.2); work (1.9)
C11: at (0.584, 2.337, 1.083); relaxed (0.555, 2.344, 1.120); force (-40.2, -22.7, 0.7); work (0.5)
C12: at (1.937, 1.883, 1.577); relaxed (1.836, 1.788, 1.587); force (-277.2, -180.2, 95.1); work (23.0)
C13: at (2.964, 2.134, 0.848); relaxed (3.102, 2.203, 0.870); force (265.6, 68.5, -137.9); work (19.2)
C14: at (2.779, 2.731, 2.264); relaxed (2.828, 2.711, 2.251); force (48.0, 92.2, 55.6); work (-0.1)
C15: at (-2.096, -1.474, 0.104); relaxed (-2.209, -1.407, 0.147); force (-196.5, 26.2, 165.7); work (15.5)
C16: at (-2.366, -2.175, -0.911); relaxed (-2.376, -2.246, -0.952); force (-32.7, -169.5, -164.9); work (9.6)
H17: at (0.488, -1.479, -2.583); relaxed (0.512, -1.548, -2.581); force (-38.6, -0.9, 27.7); work (-0.4)
H18: at (0.773, 0.006, -0.606); relaxed (0.783, -0.046, -0.640); force (-21.8, -25.7, -8.8); work (0.7)
H19: at (-1.702, 0.324, 2.072); relaxed (-1.782, 0.247, 2.091); force (-26.0, -16.6, 30.7); work (2.0)
H20: at (-0.008, -0.058, 1.985); relaxed (-0.064, -0.086, 2.080); force (65.1, -39.6, 46.5); work (0.9)
H21: at (-1.509, 2.250, 0.718); relaxed (-1.474, 2.256, 0.669); force (29.5, -28.9, 3.8); work (0.3)
H22: at (0.562, 3.357, 0.672); relaxed (0.598, 3.372, 0.773); force (0.8, -7.3, 7.5); work (0.3)
H23: at (1.844, 0.774, 2.047); relaxed (1.821, 0.773, 1.954); force (4.7, 56.6, -26.3); work (1.1)
H24: at (2.912, 3.009, 0.072); relaxed (2.994, 2.895, 0.048); force (4.3, -50.9, 26.1); work (2.8)
H25: at (3.953, 1.372, 0.758); relaxed (3.871, 1.458, 0.744); force (-69.8, 51.7, -0.9); work (5.1)
H26: at (2.436, 3.836, 2.413); relaxed (2.537, 3.746, 2.361); force (21.9, -49.5, -12.0); work (3.6)
H27: at (3.374, 2.307, 3.083); relaxed (3.411, 2.311, 3.066); force (-7.0, 9.4, -12.0); work (0.0)
H28: at (-3.008, -1.357, 0.834); relaxed (-2.976, -1.370, 0.909); force (41.8, -8.7, -18.7); work (0.0)
H29: at (-3.274, -2.893, -1.088); relaxed (-3.262, -2.855, -1.044); force (36.2, 41.8, 20.3); work (1.5)

Sum of the work: 139.1 kcal/mol. Energy above the relaxed shape: 135.5 kcal/mol

CC[SiH2]OCC=O

C1: at (-1.046, -1.079, -2.358); relaxed (-1.078, -1.095, -2.334); force (-16.7, -17.9, 109.8); work (1.7)
C2: at (-0.311, 0.017, -1.479); relaxed (-0.360, -0.005, -1.530); force (37.6, -56.3, -35.0); work (0.6)
Si3: at (-0.950, -0.090, 0.221); relaxed (-0.873, -0.019, 0.252); force (44.4, 39.2, 35.2); work (3.6)
O4: at (-0.219, 1.173, 1.099); relaxed (-0.214, 1.215, 1.132); force (-20.8, 6.1, -13.3); work (-0.1)
C5: at (0.721, 1.163, 2.126); relaxed (0.734, 1.076, 2.138); force (-23.2, -110.7, -17.8); work (4.6)
C6: at (1.948, 0.341, 1.696); relaxed (2.005, 0.401, 1.693); force (-10.4, 135.5, 219.8); work (3.4)
O7: at (2.172, -0.030, 0.681); relaxed (2.151, -0.098, 0.607); force (27.7, -103.7, -251.4); work (12.5)
H8: at (-0.701, -2.081, -2.043); relaxed (-0.836, -2.088, -1.955); force (-10.9, 8.0, -0.4); work (0.7)
H9: at (-0.890, -1.043, -3.328); relaxed (-0.791, -1.066, -3.383); force (32.7, 14.7, -107.1); work (4.4)
H10: at (-2.158, -1.036, -2.325); relaxed (-2.161, -0.979, -2.285); force (14.6, 0.2, 15.4); work (0.3)
H11: at (-0.612, 0.924, -1.922); relaxed (-0.584, 0.981, -1.945); force (2.3, 35.3, -7.8); work (1.1)
H12: at (0.894, -0.131, -1.549); relaxed (0.721, -0.133, -1.582); force (-71.0, 11.5, 6.7); work (6.0)
H13: at (-2.386, 0.024, 0.360); relaxed (-2.338, 0.169, 0.323); force (-11.8, 2.8, -4.2); work (0.0)
H14: at (-0.487, -1.244, 0.942); relaxed (-0.539, -1.305, 0.909); force (0.7, -23.1, 4.4); work (0.6)
H15: at (0.379, 0.497, 2.956); relaxed (0.355, 0.502, 2.995); force (-4.9, 17.0, 1.9); work (0.1)
H16: at (0.934, 2.103, 2.493); relaxed (0.997, 2.066, 2.520); force (14.1, 45.3, 13.3); work (-0.2)
H17: at (2.800, 0.335, 2.395); relaxed (2.809, 0.380, 2.450); force (-4.6, -4.0, 30.3); work (0.7)

Sum of the work: 40.1 kcal/mol. Energy above the relaxed shape: 39.9 kcal/mol